Computed forces (±0.009 eV/Å), one bond to hydrogen stretched or pressed. Atoms in the order of the SMILES, hydrogens last

molecule	bond	relaxed length (Å)	length (Å)	force on H, away from its neighbour (eV/Å)	energy above the relaxed shape (eV)
OC(O)(CCl)Cc1ccco1	O1–H12	0.96	1.26	-5.57	1.12